Enthalpies of isomers (computed, isolated molecules, 298.15 K, ±0.9 kJ/mol):

C6H8ClNO3

isomer: enthalpy above the lowest of these (kJ/mol)
CO[C@H]1C(=O)NC(=O)[C@@H]1CCl: 0.0
CO[C@H]1C(=O)NC(=O)[C@H]1CCl: 4.9

C4H8FNO

NC/C=C\[C@H](O)F: 0.0
NC/C=C/[C@H](O)F: 5.7

C10H18O2Si

CC(=O)CCC(=O)/C=C/[Si](C)(C)C: 0.0
CC(=O)CCC(=O)/C=C\[Si](C)(C)C: 3.3

C9H18OSi

C[Si](C)(C)[C@H]1CCC=C[C@H]1O: 0.0
C[Si](C)(C)[C@H]1CCC=C[C@@H]1O: 3.8

C6H6O2

C#CCC(=O)/C=C\O: 0.0
C#CCC(=O)/C=C/O: 33.4

C14H26N2

C=CN1C[C@H](CC)CC[C@H]2[C@@H]1CN2C(C)C: 0.0
C=CN1C[C@H](CC)CC[C@@H]2[C@@H]1CN2C(C)C: 7.1
C=CN1C[C@H](CC)CC[C@@H]2[C@H]1CN2C(C)C: 9.0
C=CN1C[C@H](CC)CC[C@H]2[C@H]1CN2C(C)C: 9.7